Geometry and vibrations, computed (gas phase, Å, at the energy minimum)

C=C[C@H](O)N/C=C/CN, C6H12N2O:

21
C6H12N2O
C 2.3034 3.1724 0.1405
C 1.7716 2.2143 0.8937
C 1.0803 1.0026 0.3495
O 1.1080 1.0538 -1.0642
N -0.2522 0.9364 0.8943
C -1.0402 -0.1726 0.6041
C -0.6293 -1.3559 0.1272
C -1.5663 -2.5016 -0.0754
N -1.5578 -2.9106 -1.4822
H 2.7856 4.0258 0.5941
H 2.2683 3.1144 -0.9367
H 1.8078 2.2662 1.9744
H 1.6044 0.1052 0.6944
H 0.6184 0.2917 -1.3863
H -0.7451 1.8128 0.8279
H -2.0883 -0.0332 0.8416
H 0.4083 -1.5362 -0.1288
H -2.5587 -2.2220 0.2981
H -1.2364 -3.3626 0.5088
H -2.1363 -3.7287 -1.6198
H -1.9456 -2.1723 -2.0551

Vibrational wavenumbers, cm⁻¹: 59, 72, 84, 138, 157, 254, 277, 297, 336, 358, 376, 467, 497, 567, 630, 667, 706, 812, 851, 921, 952, 965, 981, 1001, 1021, 1049, 1060, 1158, 1164, 1172, 1215, 1258, 1287, 1317, 1325, 1355, 1375, 1415, 1431, 1466, 1513, 1522, 1653, 1702, 1719, 2985, 3018, 3056, 3160, 3161, 3167, 3181, 3260, 3498, 3589, 3590, 3811
Zero-point energy: 479 kJ/mol
Entropy at 298.15 K (vibrations below 60 cm^-1 counted as 60): 420.1 J/(mol K)
Rotational constants (GHz): 4.712, 0.657, 0.604

C#CCCC(=O)CC(=O)O, C7H8O3:

18
C7H8O3
C 1.0989 1.9842 3.3962
C 1.0571 1.0114 2.6859
C 0.9911 -0.1425 1.7924
C 0.4644 0.2505 0.4177
C 0.4130 -0.9161 -0.5343
O 0.8025 -2.0217 -0.2373
C -0.1366 -0.6424 -1.9228
C -1.6296 -0.4420 -1.9113
O -2.3291 -0.4132 -0.9344
O -2.1056 -0.2954 -3.1608
H 1.1377 2.8325 4.0329
H 1.9792 -0.5906 1.6934
H 0.3480 -0.9087 2.2241
H 1.0945 1.0249 -0.0283
H -0.5385 0.6740 0.4896
H 0.3154 0.2546 -2.3501
H 0.0985 -1.4817 -2.5742
H -3.0608 -0.1781 -3.0787

Vibrational wavenumbers, cm⁻¹: 30, 45, 51, 80, 116, 178, 237, 314, 332, 399, 490, 493, 524, 615, 647, 651, 660, 670, 775, 851, 889, 933, 981, 1037, 1075, 1136, 1158, 1197, 1234, 1294, 1317, 1329, 1403, 1412, 1453, 1463, 1484, 1779, 1817, 2178, 3040, 3064, 3068, 3090, 3112, 3130, 3464, 3768
Zero-point energy: 362 kJ/mol
Entropy at 298.15 K (vibrations below 60 cm^-1 counted as 60): 436.4 J/(mol K)
Rotational constants (GHz): 2.673, 0.606, 0.535

C1=C([C@H]2CO2)[C@H]1c1ccncc1, C10H9NO:

21
C10H9NO
C 1.7961 0.2874 1.5255
C 1.5045 -0.8031 0.8938
C 1.2815 -2.2381 0.8174
C 0.2344 -2.7520 -0.0743
O 1.6072 -2.8484 -0.4364
C 1.3553 0.4621 0.0920
C 0.0042 0.9901 -0.2359
C -0.2374 1.6053 -1.4613
C -1.5110 2.0811 -1.7471
N -2.5471 1.9864 -0.9103
C -2.3086 1.3940 0.2638
C -1.0730 0.8876 0.6430
H 2.0736 0.8056 2.4237
H 1.5623 -2.8205 1.6856
H -0.2449 -3.6902 0.1716
H -0.3440 -2.0440 -0.6543
H 2.1071 0.6787 -0.6616
H 0.5572 1.7125 -2.1876
H -1.7104 2.5623 -2.6962
H -3.1536 1.3219 0.9368
H -0.9535 0.4213 1.6119

Vibrational wavenumbers, cm⁻¹: 32, 48, 77, 149, 187, 204, 320, 380, 386, 498, 508, 562, 623, 675, 686, 727, 763, 830, 842, 850, 880, 886, 957, 975, 981, 1004, 1007, 1054, 1072, 1087, 1102, 1111, 1162, 1167, 1194, 1236, 1246, 1268, 1278, 1338, 1387, 1403, 1448, 1522, 1530, 1608, 1646, 1838, 3104, 3115, 3161, 3168, 3169, 3188, 3190, 3216, 3288
Zero-point energy: 433 kJ/mol
Entropy at 298.15 K (vibrations below 60 cm^-1 counted as 60): 420.6 J/(mol K)
Rotational constants (GHz): 1.907, 0.575, 0.542

OCc1cc2nccc(C(F)F)c2s1, C9H7F2NOS:

21
C9H7F2NOS
O -2.0996 1.7881 -3.0429
C -1.3958 0.5614 -3.1167
C -0.6387 0.2505 -1.8650
C 0.6597 -0.1251 -1.7551
C 1.0478 -0.3728 -0.3974
N 2.2762 -0.7488 -0.0059
C 2.4545 -0.9077 1.2986
C 1.4612 -0.6961 2.2654
C 0.1954 -0.3101 1.8670
C -0.9055 -0.0336 2.8465
F -0.4818 -0.2232 4.1167
F -1.9428 -0.8861 2.6325
C -0.0195 -0.1552 0.4971
S -1.4600 0.3203 -0.3303
H -1.4676 2.4850 -2.8535
H -0.6961 0.5447 -3.9558
H -2.1563 -0.1964 -3.2973
H 1.3334 -0.2327 -2.5913
H 3.4441 -1.2147 1.6099
H 1.6849 -0.8301 3.3122
H -1.2936 0.9825 2.7654

Vibrational wavenumbers, cm⁻¹: 25, 40, 79, 108, 140, 191, 215, 258, 310, 323, 353, 359, 456, 482, 521, 546, 572, 591, 622, 669, 693, 754, 780, 836, 858, 886, 974, 983, 1005, 1057, 1076, 1105, 1145, 1159, 1169, 1192, 1249, 1277, 1309, 1350, 1372, 1382, 1393, 1420, 1426, 1503, 1508, 1597, 1611, 1618, 3035, 3083, 3103, 3181, 3224, 3226, 3833
Zero-point energy: 390 kJ/mol
Entropy at 298.15 K (vibrations below 60 cm^-1 counted as 60): 462.2 J/(mol K)
Rotational constants (GHz): 1.053, 0.431, 0.319

CC(=O)CC(=O)NO, C4H7NO3:

15
C4H7NO3
C -1.9661 -0.6957 -1.3527
C -0.9560 0.1118 -0.5877
O -0.8922 1.3188 -0.6932
C -0.0483 -0.6850 0.3291
C 1.2533 -0.0566 0.7727
O 2.2545 -0.7277 0.9979
N 1.2435 1.2698 0.9948
O 2.4790 1.8355 1.2892
H -2.6631 -0.0349 -1.8571
H -2.4985 -1.3710 -0.6830
H -1.4471 -1.3131 -2.0867
H -0.6339 -0.9172 1.2236
H 0.1989 -1.6421 -0.1273
H 0.6316 1.8654 0.4540
H 3.0446 1.0419 1.3264

Vibrational wavenumbers, cm⁻¹: 43, 64, 132, 176, 244, 286, 342, 395, 449, 466, 562, 584, 653, 730, 842, 880, 979, 994, 1053, 1100, 1192, 1222, 1286, 1360, 1404, 1439, 1450, 1473, 1486, 1584, 1717, 1771, 3044, 3048, 3114, 3119, 3170, 3562, 3598
Zero-point energy: 305 kJ/mol
Entropy at 298.15 K (vibrations below 60 cm^-1 counted as 60): 386.2 J/(mol K)
Rotational constants (GHz): 4.353, 1.234, 0.991